Geometry, computed (gas phase, Å, at the energy minimum):

40
C13H20N4O2S
C 1.93 -2.04 -1.40
H 1.25 -3.85 -3.71
O 3.28 -1.93 -3.65
H -1.66 -0.10 -0.24
H 2.52 0.67 -1.26
H 0.64 1.77 0.48
N -1.18 -1.33 3.36
C -1.77 1.25 2.79
C 2.53 -0.01 -0.40
C -1.80 3.09 1.07
C 0.20 0.93 -0.08
N 3.01 -1.35 -0.74
H -1.51 -0.77 5.30
H 0.20 -2.27 -0.09
H -1.81 3.31 3.24
H 3.16 0.41 0.38
N -1.13 -0.93 2.09
H -1.88 2.34 -0.96
H 0.21 1.22 -1.13
S 1.95 -1.66 -3.18
C -1.50 -0.42 4.27
O 1.38 -0.35 -3.40
H -2.33 4.00 0.81
C 0.65 -1.51 -0.74
H 0.83 -2.64 -4.95
C -2.20 2.65 2.47
C -1.39 0.34 1.79
C 0.85 -2.86 -3.89
N -1.82 0.86 4.06
H -0.73 3.34 1.05
C -2.09 1.99 0.06
H -0.14 -2.74 -3.46
H 2.05 -3.12 -1.36
C 1.10 -0.28 0.08
H -0.09 -1.23 -1.49
H 1.15 -0.58 1.13
H -3.29 2.68 2.56
H 3.86 -1.37 -1.29
H -3.15 1.75 0.10
C -1.26 0.73 0.34
SMILES: CS(=O)(=O)[C@@H]1C[C@H](C[C@@H]2CCCc3ncnnc32)CN1